Calculated positions (Å), relaxed positions (Å), forces (eV/Å, ±0.009) and work on the way back, half of force times distance (eV), distorted molecules. Atoms in the order of the SMILES, hydrogens last

CC#CCC(=O)C[C@@H](O)S(C)(=O)=O

C1: at (-2.121, -0.146, 4.236); relaxed (-2.121, -0.146, 4.236); force (0.004, 0.002, -0.027); work (0.000)
C2: at (-1.127, 0.332, 3.279); relaxed (-1.127, 0.332, 3.279); force (-0.001, -0.008, -0.001); work (0.000)
C3: at (-0.292, 0.721, 2.501); relaxed (-0.292, 0.721, 2.501); force (-0.010, -0.005, 0.008); work (0.000)
C4: at (0.691, 1.186, 1.526); relaxed (0.691, 1.186, 1.526); force (0.016, 0.009, -0.008); work (0.000)
C5: at (0.102, 1.319, 0.140); relaxed (0.102, 1.319, 0.140); force (-0.067, -0.162, 0.066); work (0.000)
O6: at (0.271, 2.321, -0.525); relaxed (0.271, 2.321, -0.525); force (-0.007, 0.000, -0.260); work (0.000)
C7: at (-0.728, 0.165, -0.394); relaxed (-0.728, 0.165, -0.394); force (0.007, 0.217, -0.074); work (0.000)
C8: at (-0.340, -0.222, -1.820); relaxed (-0.340, -0.222, -1.820); force (-0.311, -1.232, 0.009); work (0.000)
O9: at (-0.289, 0.761, -2.765); relaxed (-0.263, 0.839, -2.714); force (1.007, 3.803, 1.723); work (0.205)
S10: at (1.251, -1.092, -1.707); relaxed (1.251, -1.092, -1.707); force (-0.038, -0.097, 0.079); work (0.000)
C11: at (1.770, -1.235, -3.385); relaxed (1.770, -1.235, -3.385); force (0.004, -0.007, -0.015); work (0.000)
O12: at (0.988, -2.402, -1.180); relaxed (0.988, -2.402, -1.180); force (0.055, -0.017, 0.015); work (0.000)
O13: at (2.170, -0.223, -1.017); relaxed (2.170, -0.223, -1.017); force (0.045, 0.030, 0.015); work (0.000)
H14: at (-2.387, 0.641, 4.939); relaxed (-2.387, 0.641, 4.939); force (-0.004, 0.003, 0.005); work (0.000)
H15: at (-3.027, -0.464, 3.722); relaxed (-3.027, -0.464, 3.722); force (0.008, 0.005, 0.010); work (0.000)
H16: at (-1.735, -0.993, 4.799); relaxed (-1.735, -0.993, 4.799); force (-0.001, 0.000, 0.003); work (0.000)
H17: at (1.113, 2.149, 1.806); relaxed (1.113, 2.149, 1.806); force (0.006, 0.012, 0.007); work (0.000)
H18: at (1.509, 0.465, 1.440); relaxed (1.509, 0.465, 1.440); force (-0.005, 0.007, -0.005); work (0.000)
H19: at (-1.768, 0.497, -0.409); relaxed (-1.768, 0.497, -0.409); force (0.004, 0.005, 0.016); work (0.000)
H20: at (-0.665, -0.703, 0.260); relaxed (-0.665, -0.703, 0.260); force (0.018, -0.016, -0.030); work (0.000)
H21: at (-1.034, -0.967, -2.212); relaxed (-1.034, -0.967, -2.212); force (0.006, -0.301, 0.287); work (0.000)
H22: at (-0.014, 1.626, -2.199); relaxed (-0.014, 1.626, -2.199); force (-0.746, -2.250, -1.826); work (0.000)
H23: at (1.044, -1.834, -3.927); relaxed (1.044, -1.834, -3.927); force (-0.001, 0.011, 0.002); work (0.000)
H24: at (2.731, -1.741, -3.349); relaxed (2.731, -1.741, -3.349); force (0.001, 0.001, 0.007); work (0.000)
H25: at (1.862, -0.241, -3.810); relaxed (1.862, -0.241, -3.810); force (0.008, -0.011, -0.007); work (0.000)

Sum of the work: 0.205 eV. Energy above the relaxed shape: 0.226 eV

Cc1ccc(CC(=O)S)cc1

C1: at (-0.910, -2.075, -2.546); relaxed (-1.125, -2.102, -2.527); force (-7.153, -1.191, 0.846); work (0.793)
C2: at (-0.568, -1.313, -1.376); relaxed (-0.568, -1.313, -1.376); force (1.913, 0.988, 0.786); work (0.000)
C3: at (-1.229, -1.264, -0.150); relaxed (-1.229, -1.264, -0.150); force (-0.204, -0.210, -0.226); work (0.000)
C4: at (-0.694, -0.559, 0.923); relaxed (-0.694, -0.559, 0.923); force (0.012, 0.013, -0.076); work (0.000)
C5: at (0.516, 0.114, 0.795); relaxed (0.516, 0.114, 0.795); force (0.050, -0.004, -0.008); work (0.000)
C6: at (1.088, 0.908, 1.944); relaxed (1.088, 0.908, 1.944); force (-0.003, 0.001, -0.009); work (0.000)
C7: at (0.873, 2.389, 1.701); relaxed (0.873, 2.389, 1.701); force (-0.010, 0.019, 0.006); work (0.000)
O8: at (1.636, 3.085, 1.086); relaxed (1.636, 3.085, 1.086); force (0.009, -0.009, -0.002); work (0.000)
S9: at (-0.666, 2.989, 2.382); relaxed (-0.666, 2.989, 2.382); force (-0.002, 0.007, -0.002); work (0.000)
C10: at (1.179, 0.077, -0.432); relaxed (1.179, 0.077, -0.432); force (0.035, 0.097, -0.037); work (0.000)
C11: at (0.642, -0.629, -1.499); relaxed (0.642, -0.629, -1.499); force (0.272, 0.502, 0.608); work (0.000)
H12: at (-0.929, -1.604, -3.475); relaxed (-0.929, -1.604, -3.475); force (0.824, 0.864, -1.415); work (0.000)
H13: at (-0.668, -3.092, -2.574); relaxed (-0.668, -3.092, -2.574); force (1.123, -1.328, -0.094); work (0.000)
H14: at (-2.200, -2.239, -2.426); relaxed (-2.200, -2.239, -2.426); force (3.136, 0.317, -0.397); work (0.000)
H15: at (-2.172, -1.782, -0.032); relaxed (-2.172, -1.782, -0.032); force (-0.006, -0.024, -0.019); work (0.000)
H16: at (-1.226, -0.531, 1.865); relaxed (-1.226, -0.531, 1.865); force (-0.016, -0.009, -0.014); work (0.000)
H17: at (0.615, 0.613, 2.879); relaxed (0.615, 0.613, 2.879); force (-0.005, -0.004, 0.007); work (0.000)
H18: at (2.163, 0.754, 2.023); relaxed (2.163, 0.754, 2.023); force (0.002, -0.002, -0.003); work (0.000)
H19: at (-0.514, 4.223, 1.887); relaxed (-0.514, 4.223, 1.887); force (0.001, -0.009, 0.002); work (0.000)
H20: at (2.111, 0.612, -0.549); relaxed (2.111, 0.612, -0.549); force (0.024, 0.013, 0.020); work (0.000)
H21: at (1.169, -0.647, -2.444); relaxed (1.169, -0.647, -2.444); force (-0.005, -0.033, 0.027); work (0.000)

Sum of the work: 0.793 eV. Energy above the relaxed shape: 0.950 eV

Cc1ccc([C@@H]2C=C2c2ccc(C#N)cc2)cc1

C1: at (-1.788, -4.454, 1.551); relaxed (-1.906, -4.506, 1.251); force (-3.633, -1.468, -7.220); work (1.336)
C2: at (-1.358, -3.113, 1.388); relaxed (-1.358, -3.113, 1.388); force (1.612, 1.981, 1.836); work (0.000)
C3: at (-1.871, -2.060, 0.631); relaxed (-1.871, -2.060, 0.631); force (-0.306, -0.406, -0.156); work (0.000)
C4: at (-1.385, -0.767, 0.774); relaxed (-1.385, -0.767, 0.774); force (0.065, -0.081, 0.004); work (0.000)
C5: at (-0.365, -0.485, 1.683); relaxed (-0.365, -0.485, 1.683); force (0.038, 0.020, 0.041); work (0.000)
C6: at (0.196, 0.888, 1.837); relaxed (0.196, 0.888, 1.837); force (-0.004, -0.019, 0.017); work (0.000)
C7: at (-0.664, 2.114, 1.656); relaxed (-0.664, 2.114, 1.656); force (-0.027, 0.012, 0.004); work (0.000)
C8: at (0.166, 1.858, 0.690); relaxed (0.166, 1.858, 0.690); force (0.010, 0.017, -0.040); work (0.000)
C9: at (0.710, 2.095, -0.626); relaxed (0.710, 2.095, -0.626); force (-0.016, 0.000, 0.046); work (0.000)
C10: at (1.579, 1.156, -1.185); relaxed (1.579, 1.156, -1.185); force (0.002, -0.001, -0.011); work (0.000)
C11: at (2.103, 1.355, -2.452); relaxed (2.103, 1.355, -2.452); force (0.017, -0.016, -0.009); work (0.000)
C12: at (1.762, 2.503, -3.168); relaxed (1.762, 2.503, -3.168); force (-0.008, 0.003, 0.004); work (0.000)
C13: at (2.299, 2.712, -4.482); relaxed (2.299, 2.712, -4.482); force (-0.010, -0.007, 0.009); work (0.000)
N14: at (2.728, 2.878, -5.545); relaxed (2.728, 2.878, -5.545); force (0.011, 0.007, -0.010); work (0.000)
C15: at (0.896, 3.451, -2.614); relaxed (0.896, 3.451, -2.614); force (0.000, -0.004, 0.013); work (0.000)
C16: at (0.372, 3.244, -1.350); relaxed (0.372, 3.244, -1.350); force (0.018, -0.013, -0.029); work (0.000)
C17: at (0.151, -1.535, 2.440); relaxed (0.151, -1.535, 2.440); force (0.194, -0.027, 0.037); work (0.000)
C18: at (-0.338, -2.829, 2.295); relaxed (-0.338, -2.829, 2.295); force (0.550, 1.097, -0.024); work (0.000)
H19: at (-2.297, -4.678, 0.250); relaxed (-2.297, -4.678, 0.250); force (1.076, 0.316, 3.017); work (0.000)
H20: at (-2.720, -4.674, 1.958); relaxed (-2.720, -4.674, 1.958); force (-1.219, -0.190, 1.599); work (0.000)
H21: at (-1.136, -5.249, 1.451); relaxed (-1.136, -5.249, 1.451); force (1.690, -1.239, 0.809); work (0.000)
H22: at (-2.660, -2.256, -0.086); relaxed (-2.660, -2.256, -0.086); force (-0.006, -0.026, 0.026); work (0.000)
H23: at (-1.795, 0.031, 0.167); relaxed (-1.795, 0.031, 0.167); force (-0.003, -0.040, -0.002); work (0.000)
H24: at (1.027, 0.944, 2.536); relaxed (1.027, 0.944, 2.536); force (-0.002, -0.002, 0.001); work (0.000)
H25: at (-1.474, 2.687, 2.070); relaxed (-1.474, 2.687, 2.070); force (0.012, -0.006, -0.007); work (0.000)
H26: at (1.828, 0.268, -0.621); relaxed (1.828, 0.268, -0.621); force (0.006, -0.002, 0.004); work (0.000)
H27: at (2.773, 0.629, -2.891); relaxed (2.773, 0.629, -2.891); force (-0.008, 0.008, -0.001); work (0.000)
H28: at (0.642, 4.335, -3.179); relaxed (0.642, 4.335, -3.179); force (-0.005, 0.005, 0.000); work (0.000)
H29: at (-0.299, 3.970, -0.914); relaxed (-0.299, 3.970, -0.914); force (-0.013, 0.013, 0.008); work (0.000)
H30: at (0.947, -1.339, 3.147); relaxed (0.947, -1.339, 3.147); force (0.006, 0.037, -0.002); work (0.000)
H31: at (0.082, -3.629, 2.889); relaxed (0.082, -3.629, 2.889); force (-0.045, 0.031, 0.035); work (0.000)

Sum of the work: 1.336 eV. Energy above the relaxed shape: 1.785 eV

C=C/C=C(/N)C(=O)CC#N

C1: at (3.298, 0.673, -0.561); relaxed (3.394, 0.705, -0.659); force (-1.681, 6.811, -1.427); work (0.098)
C2: at (1.928, 0.784, -0.533); relaxed (2.066, 0.779, -0.480); force (3.175, -1.613, -0.191); work (0.218)
C3: at (1.112, -0.519, -0.251); relaxed (1.295, -0.370, -0.062); force (19.069, 0.016, -2.003); work (1.557)
C4: at (-0.020, -0.322, -0.081); relaxed (-0.039, -0.452, 0.158); force (-12.424, -8.724, 6.503); work (1.462)
N5: at (-0.804, -1.578, 0.619); relaxed (-0.680, -1.684, 0.373); force (8.292, 1.922, -9.251); work (1.550)
C6: at (-0.847, 0.660, 0.068); relaxed (-0.948, 0.716, 0.012); force (-8.181, 5.015, -3.192); work (0.643)
O7: at (-0.593, 1.804, 0.127); relaxed (-0.584, 1.868, 0.069); force (1.486, 3.670, 1.413); work (0.083)
C8: at (-2.403, 0.471, -0.408); relaxed (-2.431, 0.414, -0.251); force (0.902, -1.985, 4.166); work (0.371)
C9: at (-3.225, 0.087, 0.761); relaxed (-3.083, -0.090, 0.953); force (0.541, -6.573, 9.913); work (1.572)
N10: at (-3.302, -0.662, 1.856); relaxed (-3.535, -0.509, 1.932); force (-0.135, 6.135, -8.407); work (0.166)
H11: at (4.097, 1.583, -0.816); relaxed (3.965, 1.566, -0.971); force (-2.797, -1.813, 0.886); work (0.131)
H12: at (3.865, -0.111, -0.532); relaxed (3.933, -0.219, -0.492); force (2.479, -5.203, 0.464); work (0.375)
H13: at (1.624, 1.822, -0.599); relaxed (1.550, 1.713, -0.636); force (-1.056, -0.563, -0.052); work (0.071)
H14: at (1.952, -1.398, 0.067); relaxed (1.858, -1.293, 0.050); force (-3.185, 2.137, -1.144); work (0.272)
H15: at (-0.087, -2.298, 0.538); relaxed (-0.029, -2.452, 0.430); force (-0.152, 0.159, -0.237); work (-0.004)
H16: at (-1.312, -1.916, 1.251); relaxed (-1.303, -1.701, 1.167); force (-6.148, -1.148, 6.952); work (-0.443)
H17: at (-2.823, 1.370, -0.611); relaxed (-2.901, 1.344, -0.559); force (-0.488, 2.744, -2.034); work (-0.070)
H18: at (-2.664, -0.406, -0.909); relaxed (-2.527, -0.339, -1.033); force (0.302, -0.987, -2.358); work (0.134)

Sum of the work: 8.185 eV. Energy above the relaxed shape: 8.664 eV